Bonds broken and formed (calculated, gas phase, 298.15 K, bond dissociation enthalpies in kcal/mol, ±0.5 kcal/mol):

CS(=O)C(F)C[N+](=O)[O-] + N → NF + CS(=O)CC[N+](=O)[O-]
Broken: F-C in CS(=O)C(F)C[N+](=O)[O-] 106.6, N-H in N 107.2
Formed: F-N in NF 69.7, C-H in CS(=O)CC[N+](=O)[O-] 98.0
ΔH = 213.8 - 167.7 = 46.1 kcal/mol